Calculated enthalpies of homolysis (gas phase, 298.15 K, ±2 kJ/mol):

**COc1ccc(C=CS(C)(=O)=O)cc1**

bond: radicals formed | enthalpy of homolysis (kJ/mol)
C-C: COc1cc[c]cc1 + [CH]=CS(C)(=O)=O | 500
C-H: COc1[c]cc(C=CS(C)(=O)=O)cc1 + [H] (hydrogen atom) | 473
C-H: COc1c[c]c(C=CS(C)(=O)=O)cc1 + [H] (hydrogen atom) | 470
C-H: COc1ccc(C=[C]S(C)(=O)=O)cc1 + [H] (hydrogen atom) | 467
C-H: COc1ccc([C]=CS(C)(=O)=O)cc1 + [H] (hydrogen atom) | 436
C-H: [CH2]S(=O)(=O)C=Cc1ccc(OC)cc1 + [H] (hydrogen atom) | 434
C-O: C[O] (methoxy radical) + CS(=O)(=O)C=Cc1cc[c]cc1 | 431
C-H: [CH2]Oc1ccc(C=CS(C)(=O)=O)cc1 + [H] (hydrogen atom) | 410
C-S: [CH]=Cc1ccc(OC)cc1 + C[S](=O)=O | 345
C-S: COc1ccc(C=C[S](=O)=O)cc1 + [CH3] (methyl radical) | 300
C-O: [CH3] (methyl radical) + CS(=O)(=O)C=Cc1ccc([O])cc1 | 269

**CC(F)CCN(C)C**

C-F: C[CH]CCN(C)C + [F] (fluorine atom) | 483
C-H: [CH2]C(F)CCN(C)C + [H] (hydrogen atom) | 431
C-H: CC(F)[CH]CN(C)C + [H] (hydrogen atom) | 419
C-H: C[C](F)CCN(C)C + [H] (hydrogen atom) | 412
C-H: [CH2]N(C)CCC(C)F + [H] (hydrogen atom) | 389
C-C: [CH3] (methyl radical) + CN(C)CC[CH]F | 387
C-H: CC(F)C[CH]N(C)C + [H] (hydrogen atom) | 387
C-C: C[CH]F + [CH2]CN(C)C | 382
C-C: [CH2]C(C)F + [CH2]N(C)C | 345
C-N: [CH2]CC(C)F + C[N]C | 333
C-N: C[N]CCC(C)F + [CH3] (methyl radical) | 324

**Nc1ccc(C2C=CC=C2)cc1**

C-H: Nc1ccc(C2[C]=CC=C2)cc1 + [H] (hydrogen atom) | 487
C-H: Nc1ccc(C2C=[C]C=C2)cc1 + [H] (hydrogen atom) | 482
C-H: Nc1[c]cc(C2C=CC=C2)cc1 + [H] (hydrogen atom) | 473
C-H: Nc1c[c]c(C2C=CC=C2)cc1 + [H] (hydrogen atom) | 471
C-N: [NH2] (amino radical) + [c]1ccc(C2C=CC=C2)cc1 | 435
N-H: [NH]c1ccc(C2C=CC=C2)cc1 + [H] (hydrogen atom) | 376
C-C: Nc1cc[c]cc1 + [CH]1C=CC=C1 | 355
C-H: Nc1ccc([C]2C=CC=C2)cc1 + [H] (hydrogen atom) | 297

**O=CCCC(=O)CCO**

O-H: [O]CCC(=O)CCC=O + [H] (hydrogen atom) | 449
C-O: [CH2]CC(=O)CCC=O + [OH] (hydroxyl radical) | 402
C-H: O=CCCC(=O)C[CH]O + [H] (hydrogen atom) | 395
C-H: O=CCCC(=O)[CH]CO + [H] (hydrogen atom) | 395
C-H: O=CC[CH]C(=O)CCO + [H] (hydrogen atom) | 393
C-H: O=C[CH]CC(=O)CCO + [H] (hydrogen atom) | 386
C-H: O=[C]CCC(=O)CCO + [H] (hydrogen atom) | 378
C-C: O=[C]CCC=O + [CH2]CO | 367
C-C: [CH2]CC=O + O=[C]CCO | 361
C-C: [CH]=O (formyl radical) + [CH2]CC(=O)CCO | 356
C-C: [CH2]C(=O)CCC=O + [CH2]O | 349
C-C: [CH2]C=O + [CH2]C(=O)CCO | 329

**NC(=O)c1cc(O)ccn1**

N-H: [NH]C(=O)c1cc(O)ccn1 + [H] (hydrogen atom) | 487
C-H: NC(=O)c1[c]c(O)ccn1 + [H] (hydrogen atom) | 487
C-H: NC(=O)c1cc(O)[c]cn1 + [H] (hydrogen atom) | 483
C-O: NC(=O)c1c[c]ccn1 + [OH] (hydroxyl radical) | 475
C-H: NC(=O)c1cc(O)c[c]n1 + [H] (hydrogen atom) | 454
C-N: [NH2] (amino radical) + O=[C]c1cc(O)ccn1 | 442
C-C: N[C]=O + Oc1c[c]ncc1 | 422
O-H: NC(=O)c1cc([O])ccn1 + [H] (hydrogen atom) | 404

**C#CCC1OC1c1ccccc1**

C-H: [C]#CCC1OC1c1ccccc1 + [H] (hydrogen atom) | 559
C-C: [C]#C + [CH2]C1OC1c1ccccc1 | 510
C-H: C#CCC1OC1c1cc[c]cc1 + [H] (hydrogen atom) | 473
C-H: C#CCC1OC1c1[c]cccc1 + [H] (hydrogen atom) | 473
C-H: C#CCC1OC1c1c[c]ccc1 + [H] (hydrogen atom) | 472
C-C: C#CCC1[CH]O1 + [c]1ccccc1 (phenyl radical) | 461
C-H: C#CC[C]1OC1c1ccccc1 + [H] (hydrogen atom) | 434
C-H: C#CCC1O[C]1c1ccccc1 + [H] (hydrogen atom) | 406
C-H: C#C[CH]C1OC1c1ccccc1 + [H] (hydrogen atom) | 365
C-C: C#C[CH2] + [CH]1OC1c1ccccc1 | 354

**CSc1cccc(C=CCC(C)(C)C)c1**

C-C: CSc1c[c]ccc1 + [CH]=CCC(C)(C)C | 489
C-H: CSc1cc[c]c(C=CCC(C)(C)C)c1 + [H] (hydrogen atom) | 472
C-H: CSc1[c]ccc(C=CCC(C)(C)C)c1 + [H] (hydrogen atom) | 471
C-H: CSc1c[c]cc(C=CCC(C)(C)C)c1 + [H] (hydrogen atom) | 470
C-H: CSc1[c]c(C=CCC(C)(C)C)ccc1 + [H] (hydrogen atom) | 466
C-H: CSc1cccc(C=[C]CC(C)(C)C)c1 + [H] (hydrogen atom) | 447
C-H: CSc1cccc([C]=CCC(C)(C)C)c1 + [H] (hydrogen atom) | 434
C-H: [CH2]C(C)(C)CC=Cc1cccc(SC)c1 + [H] (hydrogen atom) | 427
C-C: [CH]=Cc1cccc(SC)c1 + [CH2]C(C)(C)C | 425
C-H: [CH2]Sc1cccc(C=CCC(C)(C)C)c1 + [H] (hydrogen atom) | 392
C-C: CSc1cccc(C=CC[C](C)C)c1 + [CH3] (methyl radical) | 367
C-S: C[S] + CC(C)(C)CC=Cc1c[c]ccc1 | 361
C-H: CSc1cccc(C=C[CH]C(C)(C)C)c1 + [H] (hydrogen atom) | 338
C-C: [CH2]C=Cc1cccc(SC)c1 + C[C](C)C (tert-butyl radical) | 284
C-S: [CH3] (methyl radical) + CC(C)(C)CC=Cc1cccc([S])c1 | 281

**NC(=O)C1CSC1C(=O)Nc1cnoc1F**

C-F: NC(=O)C1CSC1C(=O)Nc1[c]onc1 + [F] (fluorine atom) | 537
C-N: [NH]C(=O)C1SCC1C(N)=O + Fc1[c]cno1 | 495
C-H: NC(=O)C1CSC1C(=O)Nc1[c]noc1F + [H] (hydrogen atom) | 494
N-H: [NH]C(=O)C1CSC1C(=O)Nc1cnoc1F + [H] (hydrogen atom) | 483
C-N: [NH2] (amino radical) + O=[C]C1CSC1C(=O)Nc1cnoc1F | 438
N-H: NC(=O)C1CSC1C(=O)[N]c1cnoc1F + [H] (hydrogen atom) | 403
C-H: NC(=O)C1[CH]SC1C(=O)Nc1cnoc1F + [H] (hydrogen atom) | 398
C-H: NC(=O)[C]1CSC1C(=O)Nc1cnoc1F + [H] (hydrogen atom) | 391
C-C: N[C]=O + O=C(Nc1cnoc1F)C1[CH]CS1 | 377
C-C: NC(=O)C1[CH]SC1 + O=[C]Nc1cnoc1F | 367
C-N: NC(=O)C1CSC1[C]=O + [NH]c1cnoc1F | 366
C-H: NC(=O)C1CS[C]1C(=O)Nc1cnoc1F + [H] (hydrogen atom) | 355